## Vibrations of C[C@H]1COCN1[C@](C)(/C=C/[C@@H]1Cc2ccccc2CS1)C(F)(F)F, C18H22F3NOS (computed, gas phase, harmonic)

Frequencies (harmonic, cm-1): 13, 26, 28, 40, 50, 64, 79, 100, 119, 130, 177, 194, 209, 227, 252, 268, 275, 286, 296, 307, 333, 341, 350, 352, 370, 408, 417, 434, 446, 469, 484, 519, 540, 575, 593, 605, 613, 653, 678, 692, 719, 743, 757, 773, 776, 784, 815, 858, 874, 892, 903, 916, 932, 952, 960, 964, 971, 982, 999, 1006, 1040, 1055, 1058, 1081, 1099, 1118, 1123, 1137, 1145, 1155, 1160, 1176, 1176, 1179, 1182, 1198, 1210, 1222, 1233, 1243, 1261, 1266, 1284, 1293, 1308, 1322, 1327, 1332, 1338, 1341, 1347, 1374, 1380, 1386, 1414, 1416, 1424, 1471, 1492, 1493, 1494, 1495, 1501, 1510, 1520, 1527, 1542, 1631, 1657, 1718, 2996, 3007, 3020, 3034, 3049, 3060, 3063, 3075, 3086, 3110, 3115, 3123, 3128, 3139, 3151, 3160, 3165, 3172, 3176, 3192, 3194, 3206
Zero-point energy: 235.7 kcal/mol
Entropy at 298.15 K (vibrations below 60 cm^-1 counted as 60): 654.7 J/(mol K)
Rotational constants (GHz): 0.431, 0.107, 0.093